**Tautomeric equilibria (calculated, isolated molecules, 298.15 K, machine-learned potential, ±0.016 eV)**

| tautomer A | tautomer B | ΔH (A to B) (eV) | ΔG (A to B) (eV) | B at equilibrium (%) |
| --- | --- | --- | --- | --- |
| Nc1ncsn1 | N=c1ncs[nH]1 | 0.953 | 0.943 | <1 |
| CCCC#CCNC(C)=O | CCCC#CCN=C(C)O | 0.551 | 0.589 | <1 |
| CCCC#CCNC(C)=O | C=C(O)NCC#CCCC | 1.060 | 1.109 | <1 |
| CC(=O)CCOC=O | CC(O)=CCOC=O | 0.456 | 0.485 | <1 |
| CC(=O)CCOC=O | C=C(O)CCOC=O | 0.491 | 0.533 | <1 |